Conformers (computed, isolated molecules, atoms numbered as in the SMILES, hydrogens last, ±0.1 kcal/mol)

CC(=O)Nc1cccc2nnncc12

conformer,shape,relative energy (kcal/mol)
1,C1-C2-N4-C5 -178°; C2-N4-C5-C6 -2°,0.00
2,C1-C2-N4-C5 169°; C2-N4-C5-C6 -122°,1.13
3,C1-C2-N4-C5 -2°; C2-N4-C5-C6 -50°,2.70
4,C1-C2-N4-C5 9°; C2-N4-C5-C6 109°,2.72

CC(=O)Nc1ccccc1/C(=N/O)NC(=O)CC(F)(F)F

conformer,shape,relative energy (kcal/mol)
1,C1-C2-N4-C5 180°; C2-N4-C5-C6 18°; C9-C10-C11-N12 141°; C11-N12-O13-H30 173°; C10-C11-N14-C15 -44°; hydrogen bond N4-H···N12 2.00 Å,0.00
2,C1-C2-N4-C5 175°; C2-N4-C5-C6 22°; C9-C10-C11-N12 135°; C11-N12-O13-H30 175°; C10-C11-N14-C15 -44°; hydrogen bond N4-H···N12 2.05 Å,0.12
3,C1-C2-N4-C5 -179°; C2-N4-C5-C6 -3°; C9-C10-C11-N12 -56°; C11-N12-O13-H30 177°; C10-C11-N14-C15 -27°,1.30
4,C1-C2-N4-C5 -177°; C2-N4-C5-C6 -21°; C9-C10-C11-N12 -139°; C11-N12-O13-H30 -174°; C10-C11-N14-C15 44°; hydrogen bond N4-H···N12 2.01 Å,1.72

CC(=O)Nc1ccccc1/C(=N\O)NC(=O)CC(F)(F)F

conformer,shape,relative energy (kcal/mol)
1,C1-C2-N4-C5 -177°; C2-N4-C5-C6 -29°; C9-C10-C11-N12 -125°; C11-N12-O13-H30 174°; C10-C11-N14-C15 47°; hydrogen bond N4-H···O13 2.01 Å,0.00
2,C1-C2-N4-C5 -180°; C2-N4-C5-C6 -35°; C9-C10-C11-N12 -124°; C11-N12-O13-H30 173°; C10-C11-N14-C15 52°; hydrogen bond N4-H···O13 2.00 Å,0.29
3,C1-C2-N4-C5 180°; C2-N4-C5-C6 31°; C9-C10-C11-N12 126°; C11-N12-O13-H30 -173°; C10-C11-N14-C15 161°; hydrogen bond N4-H···O13 1.99 Å,0.43
4,C1-C2-N4-C5 -176°; C2-N4-C5-C6 -17°; C9-C10-C11-N12 -109°; C11-N12-O13-H30 177°; C10-C11-N14-C15 166°,0.59
5,C1-C2-N4-C5 176°; C2-N4-C5-C6 15°; C9-C10-C11-N12 -58°; C11-N12-O13-H30 -177°; C10-C11-N14-C15 -39°,1.31